**Computed bond dissociation enthalpy by substituent (gas phase, 298.15 K, ±0.02 eV)**

substituent	molecule	product	bond dissociation enthalpy (eV)
4-chlorophenyl	CC(=O)NCSC(=O)Cc1ccc(Cl)cc1	CC(=O)NCSC(=O)[CH]c1ccc(Cl)cc1 + [H]	3.615
oxiranyl	CC(=O)NCSC(=O)CC1CO1	CC(=O)NCSC(=O)[CH]C1CO1 + [H]	3.945
acetoxy	CC(=O)NCSC(=O)COC(C)=O	CC(=O)NCSC(=O)[CH]OC(C)=O + [H]	3.974
dihydroxyboryl	CC(=O)NCSC(=O)CB(O)O	CC(=O)NCSC(=O)[CH]B(O)O + [H]	4.006
H	CC(=O)NCSC(C)=O	[CH2]C(=O)SCNC(C)=O + [H]	4.203
nitro	CC(=O)NCSC(=O)C[N+](=O)[O-]	CC(=O)NCSC(=O)[CH][N+](=O)[O-] + [H]	4.243